# Reaction enthalpies from bond strengths (calculated, gas phase, 298.15 K, bond dissociation enthalpies in kJ/mol, ±2 kJ/mol)

CC(C)C1CC(=O)OC1=O + bromine (BrBr) -> CC(C)Br + O=C1CC(Br)C(=O)O1: ΔH -7.4 kJ/mol
  broken: C-C in CC(C)C1CC(=O)OC1=O 346.3, Br-Br in bromine (BrBr) 192.5
  formed: C-Br in CC(C)Br 297.8, C-Br in O=C1CC(Br)C(=O)O1 248.4

CC1CC(=O)OC1=O + hydrogen bromide (Br) -> CC1C(=O)OC(=O)C1Br + hydrogen ([H][H]): ΔH 74.6 kJ/mol
  broken: C-H in CC1CC(=O)OC1=O 397.3, Br-H in hydrogen bromide (Br) 364.7
  formed: C-Br in CC1C(=O)OC(=O)C1Br 252.0, H-H in hydrogen ([H][H]) 435.4

COC1CC(=O)OC1=O + water (O) -> COC1(O)CC(=O)OC1=O + hydrogen ([H][H]): ΔH 48.3 kJ/mol
  broken: C-H in COC1CC(=O)OC1=O 351.7, O-H in water (O) 496.4
  formed: C-O in COC1(O)CC(=O)OC1=O 364.4, H-H in hydrogen ([H][H]) 435.4

CP(C)C1CC(=O)OC1=O + hydrogen bromide (Br) -> CP(C)C1(Br)CC(=O)OC1=O + hydrogen ([H][H]): ΔH 70.2 kJ/mol
  broken: C-H in CP(C)C1CC(=O)OC1=O 369.5, Br-H in hydrogen bromide (Br) 364.7
  formed: C-Br in CP(C)C1(Br)CC(=O)OC1=O 228.6, H-H in hydrogen ([H][H]) 435.4